Calculated isomers (isolated molecules, 298.15 K, from a machine-learned potential, ±0.2 kcal/mol)

C4H8N2O2:

isomer: relative enthalpy (kcal/mol)
COC(=O)/C=N/CN: 14.2
NC(=O)C/C=N/CO: 0.0

C13H10F3NO:

C=CO[C@@H](/C=C\C#N)c1ccc(C(F)(F)F)cc1: 0.0
C=CO[C@@H](/C=C/C#N)c1ccc(C(F)(F)F)cc1: 0.5

C5H12N2OS:

CO[C@@H]1NCSC[C@@H]1N: 0.5
CO[C@@H]1NCSC[C@H]1N: 0.0

C8H12O3:

C=CC[C@@H](O)/C=C\C(=O)OC: 2.3
C=CC[C@@H](O)/C=C/C(=O)OC: 0.0

C8H14O:

CC/C=C(/O)CC1CC1: 1.0
CC/C=C(\O)CC1CC1: 0.0

C8H15NOSi:

CC(=O)/C=C/C=N/[Si](C)(C)C: 0.0
CC(=O)/C=C\C=N/[Si](C)(C)C: 6.5
CC(=O)/C=C/C=N\[Si](C)(C)C: 2.5
CC(=O)/C=C\C=N\[Si](C)(C)C: 2.0